**Bonds broken and formed (computed, gas phase, 298.15 K, bond dissociation enthalpies in kJ/mol, machine-learned potential, ±2 kJ/mol)**

O=CC1CC(CO)CCC1=O + O -> O=C(O)C1CC(CO)CCC1=O + [H][H]; broken C-H in O=CC1CC(CO)CCC1=O 379, O-H in O 496; formed C-O in O=C(O)C1CC(CO)CCC1=O 463, H-H in [H][H] 435; ΔH 875 - 898 = -23 kJ/mol

O=CC1CC(F)CCC1=O + BrBr -> O=CBr + O=C1CCC(F)CC1Br; broken C-C in O=CC1CC(F)CCC1=O 310, Br-Br in BrBr 192; formed C-Br in O=CBr 283, C-Br in O=C1CCC(F)CC1Br 254; ΔH 502 - 537 = -35 kJ/mol